**Enthalpies of isomers, computed (gas phase, 298.15 K)**

C7H15NOS (±0.02 eV):

isomer: ΔH relative to the lowest isomer listed (eV)
CON1CCC(SC)CC1: 1.733
COC1CCN(SC)CC1: 0.848
CC(=O)CCSCN(C)C: 0.359
CO[C@@H]1CCC[C@@H](SC)N1: 0.254
CSC1CCN(CO)CC1: 0.192
CS[C@@H]1CCC[C@H](CO)N1: 0.000

C8H13NSi (±0.009 eV):

C=C[C@@H]([SiH3])C[C@H](C#N)C=C: 0.031
C=C[C@@H](C#N)C[C@@H]([SiH3])C=C: 0.000